Computed geometry (gas phase, Å, at the energy minimum)

CC(=O)C[C@H](C)OC(=O)CC(=O)O, C8H12O5:

25
C8H12O5
O -1.0218 -1.6868 1.2122
H 1.9378 -0.3277 -2.2012
O -0.6085 0.0708 -0.1193
C -2.9398 -0.0476 2.7462
C -0.5548 -1.4304 -2.0116
H -1.0498 -0.6909 -2.6398
C 1.3052 0.1963 -1.4797
H 2.5424 2.7615 -1.0536
H -2.3064 1.2703 1.1920
H 3.8244 2.1019 -0.0137
H -1.3068 -2.0750 -1.5622
H -1.1106 0.9715 2.4314
C -1.8674 0.4904 1.8064
H 0.8300 1.0158 -2.0242
O 2.1753 0.3398 0.7356
C 2.2050 0.7645 -0.3976
H -2.1564 -1.7544 2.5552
C 3.1305 1.8740 -0.8162
H 0.0913 -2.0434 -2.6387
H 0.7303 -1.4842 -0.2815
O -2.8700 -1.3365 3.0758
C 0.2642 -0.7531 -0.9373
C -1.1381 -0.5076 0.9500
O -3.7808 0.6829 3.1909
H 3.6747 1.5979 -1.7191

Rotational constants (GHz): 1.431, 0.382, 0.339

CC(=O)C[C@H](C)OC(=O)CCCl, C8H13ClO3:

25
C8H13ClO3
H 1.4282 -0.4940 2.8574
C 1.1974 -0.3381 0.0926
H 0.2745 -1.7271 2.3108
Cl -2.1899 -0.8121 -2.8599
H 4.6039 0.0699 -0.4753
H -3.2702 -0.6964 -0.1719
H -2.8967 1.3736 -2.3950
H 0.8631 0.0497 -0.8721
C -3.0345 0.3011 -0.5322
O -1.0530 1.6500 -0.5696
H 1.2008 -1.4281 0.0061
O -1.1143 -0.1722 0.7522
C -1.6293 0.6837 -0.1356
C 2.6167 0.1409 0.3052
H -3.7121 1.0126 -0.0547
C 0.2429 0.1004 1.1880
C -3.2103 0.4010 -2.0306
H -4.2352 0.2015 -2.3241
H 3.5803 -1.3159 -0.9393
H 3.3272 0.2441 -1.7015
C 0.4231 -0.6607 2.4784
H -0.2937 -0.3235 3.2240
C 3.6054 -0.2407 -0.7650
H 0.3407 1.1721 1.3467
O 2.9350 0.8080 1.2655

Rotational constants (GHz): 1.253, 0.406, 0.348